## Computed proton affinities (gas phase, 298.15 K, ±1.8 kJ/mol)

### CC(O)=CC#N

ion formed: atom | proton affinity (kJ/mol)
- CC(O)=CC#[NH+]: N | 829
- CC([OH2+])=CC#N: O | 687

### CC(O)=CC(N)=O

- CC(O)=CC(N)=[OH+]: O | 876

### CC(O)=CC1CCC1

- CC([OH2+])=CC1CCC1: O | 781

### CC(O)=CCCl

- CC([OH2+])=CCCl: O | 770

### CC(O)=CCO

- CC(O)=CC[OH2+]: O | 827

### CC(O)=CF

- CC([OH2+])=CF: O | 722

### CC(O)=CN

- CC(O)=C[NH3+]: N | 906

### CC(O)=CN(C)C

- CC(O)=C[NH+](C)C: N | 956

### CC(O)=COC(F)(F)F

- CC([OH2+])=COC(F)(F)F: O | 723
- CC(O)=C[OH+]C(F)(F)F: O | 707

### CC(O)=C[SiH3]

- CC([OH2+])=C[SiH3]: O | 755

### CC(O)=C[Si](C)(C)C

- CC([OH2+])=C[Si](C)(C)C: O | 789

### CC(O)=Cc1ccc(C)cc1

- CC([OH2+])=Cc1ccc(C)cc1: O | 786